Conformers, calculated (isolated molecules, atoms numbered as in the SMILES, hydrogens last, machine-learned potential, ±0.4 kJ/mol):

CC(=O)CNC(=S)NCN:

conformer,shape,ΔE (kJ/mol)
1,C1-C2-C4-N5 -175°; C2-C4-N5-C6 -178°; C4-N5-C6-S7 -2°; N5-C6-N8-C9 22°; C6-N8-C9-N10 -72°; hydrogen bond N5-H···N10 2.10 Å,0.00
2,C1-C2-C4-N5 -179°; C2-C4-N5-C6 176°; C4-N5-C6-S7 4°; N5-C6-N8-C9 -15°; C6-N8-C9-N10 -68°,5.14
3,C1-C2-C4-N5 1°; C2-C4-N5-C6 85°; C4-N5-C6-S7 -5°; N5-C6-N8-C9 23°; C6-N8-C9-N10 -71°; hydrogen bond N5-H···N10 2.04 Å,8.25
4,C1-C2-C4-N5 -179°; C2-C4-N5-C6 180°; C4-N5-C6-S7 0°; N5-C6-N8-C9 3°; C6-N8-C9-N10 178°,10.71

CC(=O)CNC(=S)NCO:

conformer,shape,ΔE (kJ/mol)
1,C1-C2-C4-N5 177°; C2-C4-N5-C6 174°; C4-N5-C6-S7 1°; N5-C6-N8-C9 -19°; C6-N8-C9-O10 73°; hydrogen bond N5-H···O10 2.19 Å,0.00
2,C1-C2-C4-N5 -158°; C2-C4-N5-C6 73°; C4-N5-C6-S7 10°; N5-C6-N8-C9 -14°; C6-N8-C9-O10 69°; hydrogen bond N5-H···O10 2.09 Å,1.95
3,C1-C2-C4-N5 -179°; C2-C4-N5-C6 -171°; C4-N5-C6-S7 171°; N5-C6-N8-C9 -173°; C6-N8-C9-O10 68°,2.06
4,C1-C2-C4-N5 -152°; C2-C4-N5-C6 -87°; C4-N5-C6-S7 -149°; N5-C6-N8-C9 179°; C6-N8-C9-O10 -69°; hydrogen bond N8-H···O3 1.98 Å,3.74
5,C1-C2-C4-N5 177°; C2-C4-N5-C6 174°; C4-N5-C6-S7 1°; N5-C6-N8-C9 -12°; C6-N8-C9-O10 73°; hydrogen bond N5-H···O10 2.19 Å,7.46

CC(=O)CNC(=S)NCc1ccccc1:

conformer,shape,ΔE (kJ/mol)
1,C1-C2-C4-N5 176°; C2-C4-N5-C6 178°; C4-N5-C6-S7 3°; N5-C6-N8-C9 -5°; C6-N8-C9-C10 71°,0.00
2,C1-C2-C4-N5 -176°; C2-C4-N5-C6 -177°; C4-N5-C6-S7 -3°; N5-C6-N8-C9 1°; C6-N8-C9-C10 -68°,0.00
3,C1-C2-C4-N5 -180°; C2-C4-N5-C6 -180°; C4-N5-C6-S7 -1°; N5-C6-N8-C9 1°; C6-N8-C9-C10 180°,4.36
4,C1-C2-C4-N5 -175°; C2-C4-N5-C6 -172°; C4-N5-C6-S7 -5°; N5-C6-N8-C9 179°; C6-N8-C9-C10 -178°,4.77
5,C1-C2-C4-N5 -16°; C2-C4-N5-C6 90°; C4-N5-C6-S7 4°; N5-C6-N8-C9 -10°; C6-N8-C9-C10 71°,8.24

CC(=O)CNC(=S)NN:

conformer,shape,ΔE (kJ/mol)
1,C1-C2-C4-N5 180°; C2-C4-N5-C6 -175°; C4-N5-C6-S7 0°; N5-C6-N8-N9 -12°; C6-N8-N9-H17 133°,0.00
2,C1-C2-C4-N5 -159°; C2-C4-N5-C6 74°; C4-N5-C6-S7 13°; N5-C6-N8-N9 17°; C6-N8-N9-H17 -136°,4.50
3,C1-C2-C4-N5 178°; C2-C4-N5-C6 175°; C4-N5-C6-S7 4°; N5-C6-N8-N9 -170°; C6-N8-N9-H17 33°,5.02
4,C1-C2-C4-N5 -18°; C2-C4-N5-C6 93°; C4-N5-C6-S7 0°; N5-C6-N8-N9 -15°; C6-N8-N9-H17 -104°,8.23

CC(=O)CNC(=S)NOC(C)=O:

conformer,shape,ΔE (kJ/mol)
1,C1-C2-C4-N5 -178°; C2-C4-N5-C6 -176°; C4-N5-C6-S7 0°; N5-C6-N8-O9 -21°; C6-N8-O9-C10 -119°,0.00
2,C1-C2-C4-N5 179°; C2-C4-N5-C6 176°; C4-N5-C6-S7 0°; N5-C6-N8-O9 21°; C6-N8-O9-C10 109°,0.14
3,C1-C2-C4-N5 178°; C2-C4-N5-C6 175°; C4-N5-C6-S7 1°; N5-C6-N8-O9 22°; C6-N8-O9-C10 95°,0.36
4,C1-C2-C4-N5 -159°; C2-C4-N5-C6 76°; C4-N5-C6-S7 11°; N5-C6-N8-O9 25°; C6-N8-O9-C10 120°; hydrogen bond N8-H···O12 2.04 Å,8.47
5,C1-C2-C4-N5 180°; C2-C4-N5-C6 177°; C4-N5-C6-S7 1°; N5-C6-N8-O9 23°; C6-N8-O9-C10 -118°,13.82

CC(=O)CNC(=S)NOc1ccccc1:

conformer,shape,ΔE (kJ/mol)
1,C1-C2-C4-N5 -161°; C2-C4-N5-C6 72°; C4-N5-C6-S7 14°; N5-C6-N8-O9 -21°; C6-N8-O9-C10 109°,0.00
2,C1-C2-C4-N5 -160°; C2-C4-N5-C6 77°; C4-N5-C6-S7 9°; N5-C6-N8-O9 24°; C6-N8-O9-C10 -114°,1.35
3,C1-C2-C4-N5 -20°; C2-C4-N5-C6 94°; C4-N5-C6-S7 1°; N5-C6-N8-O9 -23°; C6-N8-O9-C10 109°,2.91
4,C1-C2-C4-N5 179°; C2-C4-N5-C6 -155°; C4-N5-C6-S7 162°; N5-C6-N8-O9 -43°; C6-N8-O9-C10 133°,13.50